## Bond lengths and angles (computed, isolated molecules, atoms numbered as in the SMILES, hydrogens last)

### CO[C@]1(C)C[C@H]2C[C@H](SC)[C@](C)(C#N)C[C@@]2(CO)[C@@H]([N+](=O)[O-])C1

| bond | length (Å) |
| --- | --- |
| C1-O2 | 1.412 |
| O2-C3 | 1.430 |
| C3-C4 | 1.522 |
| C3-C5 | 1.526 |
| C5-C6 | 1.531 |
| C6-C7 | 1.533 |
| C7-C8 | 1.524 |
| C8-S9 | 1.819 |
| S9-C10 | 1.805 |
| C8-C11 | 1.547 |
| C11-C12 | 1.533 |
| C11-C13 | 1.472 |
| C13#N14 | 1.157 |
| C11-C15 | 1.548 |
| C15-C16 | 1.536 |
| C16-C17 | 1.546 |
| C17-O18 | 1.414 |
| C16-C19 | 1.546 |
| C19-N20 | 1.502 |
| N20=O21 | 1.220 |
| N20-O22 | 1.227 |
| C19-C23 | 1.514 |
| C23-C3 | 1.524 |
| C16-C6 | 1.547 |

| angle | value (degrees) |
| --- | --- |
| C1-O2-C3 | 116.5 |
| O2-C3-C4 | 110.9 |
| O2-C3-C5 | 112.0 |
| O2-C3-C23 | 104.1 |
| C4-C3-C5 | 111.1 |
| C4-C3-C23 | 110.1 |
| C5-C3-C23 | 108.4 |
| C3-C5-C6 | 113.9 |
| C5-C6-C7 | 110.1 |
| C5-C6-C16 | 113.2 |
| C7-C6-C16 | 110.7 |
| C6-C7-C8 | 112.7 |
| C7-C8-S9 | 113.0 |
| C7-C8-C11 | 112.4 |

### CO[C@]1(C)C[C@H]2C[C@H](SC)[C@@](C)(C#N)C[C@@]2(CO)[C@@H]([N+](=O)[O-])C1

| bond | length (Å) |
| --- | --- |
| C1-O2 | 1.412 |
| O2-C3 | 1.432 |
| C3-C4 | 1.521 |
| C3-C5 | 1.524 |
| C5-C6 | 1.531 |
| C6-C7 | 1.534 |
| C7-C8 | 1.528 |
| C8-S9 | 1.816 |
| S9-C10 | 1.805 |
| C8-C11 | 1.550 |
| C11-C12 | 1.535 |
| C11-C13 | 1.474 |
| C13#N14 | 1.157 |
| C11-C15 | 1.553 |
| C15-C16 | 1.535 |
| C16-C17 | 1.548 |
| C17-O18 | 1.411 |
| C16-C19 | 1.553 |
| C19-N20 | 1.507 |
| N20=O21 | 1.229 |
| N20-O22 | 1.217 |
| C19-C23 | 1.516 |
| C23-C3 | 1.521 |
| C16-C6 | 1.550 |

| angle | value (degrees) |
| --- | --- |
| C1-O2-C3 | 116.3 |
| O2-C3-C4 | 111.5 |
| O2-C3-C5 | 111.5 |
| O2-C3-C23 | 104.3 |
| C4-C3-C5 | 111.2 |
| C4-C3-C23 | 110.2 |
| C5-C3-C23 | 107.9 |
| C3-C5-C6 | 113.6 |
| C5-C6-C7 | 109.3 |
| C5-C6-C16 | 113.7 |
| C7-C6-C16 | 111.3 |
| C6-C7-C8 | 113.1 |
| C7-C8-S9 | 107.6 |
| C7-C8-C11 | 110.7 |